Calculated bond dissociation enthalpies (isolated molecules, 298.15 K, from a machine-learned potential, ±0.02 eV)

CCC(=O)Nc1cccc(Cl)c1:

| bond | radicals formed | bond dissociation enthalpy (eV) |
| --- | --- | --- |
| C-C | [CH3] + [CH2]C(=O)Nc1cccc(Cl)c1 | 3.735 |
| C-C | [CH2]C + O=[C]Nc1cccc(Cl)c1 | 3.791 |
| C-N | CC[C]=O + [NH]c1cccc(Cl)c1 | 3.621 |
| C-N | CCC([NH])=O + Clc1c[c]ccc1 | 4.755 |
| C-Cl | CCC(=O)Nc1c[c]ccc1 + [Cl] | 4.195 |
| C-H | [CH2]CC(=O)Nc1cccc(Cl)c1 + [H] | 4.393 |
| C-H | C[CH]C(=O)Nc1cccc(Cl)c1 + [H] | 4.033 |
| N-H | CCC(=O)[N]c1cccc(Cl)c1 + [H] | 4.201 |
| C-H | CCC(=O)Nc1[c]ccc(Cl)c1 + [H] | 4.931 |
| C-H | CCC(=O)Nc1c[c]cc(Cl)c1 + [H] | 4.891 |
| C-H | CCC(=O)Nc1cc[c]c(Cl)c1 + [H] | 4.997 |
| C-H | CCC(=O)Nc1[c]c(Cl)ccc1 + [H] | 4.978 |

Brc1cncnn1:

| bond | radicals formed | bond dissociation enthalpy (eV) |
| --- | --- | --- |
| C-Br | [Br] + [c]1cncnn1 | 3.339 |
| C-H | Brc1[c]ncnn1 + [H] | 4.621 |
| C-H | Brc1cn[c]nn1 + [H] | 4.826 |

FC1(S)COCO1:

| bond | radicals formed | bond dissociation enthalpy (eV) |
| --- | --- | --- |
| C-F | [F] + S[C]1COCO1 | 4.881 |
| C-S | F[C]1COCO1 + [SH] | 3.256 |
| S-H | FC1([S])COCO1 + [H] | 3.883 |
| C-H | FC1(S)[CH]OCO1 + [H] | 4.131 |
| C-H | FC1(S)CO[CH]O1 + [H] | 4.147 |

COCc1cccs1:

| bond | radicals formed | bond dissociation enthalpy (eV) |
| --- | --- | --- |
| C-O | [CH3] + [O]Cc1cccs1 | 3.686 |
| C-O | C[O] + [CH2]c1cccs1 | 3.049 |
| C-C | [CH2]OC + [c]1cccs1 | 4.515 |
| C-H | [CH2]OCc1cccs1 + [H] | 4.195 |
| C-H | CO[CH]c1cccs1 + [H] | 3.602 |
| C-H | COCc1[c]ccs1 + [H] | 5.005 |
| C-H | COCc1c[c]cs1 + [H] | 5.004 |
| C-H | COCc1cc[c]s1 + [H] | 5.092 |

CC(C)CNC(=O)OCC(C)(C)C:

| bond | radicals formed | bond dissociation enthalpy (eV) |
| --- | --- | --- |
| C-C | [CH3] + C[CH]CNC(=O)OCC(C)(C)C | 3.873 |
| C-C | C[CH]C + [CH2]NC(=O)OCC(C)(C)C | 3.590 |
| C-N | [CH2]C(C)C + CC(C)(C)COC([NH])=O | 4.200 |
| C-N | CC(C)C[NH] + CC(C)(C)CO[C]=O | 4.401 |
| C-O | CC(C)CN[C]=O + CC(C)(C)C[O] | 4.283 |
| C-O | CC(C)CNC([O])=O + [CH2]C(C)(C)C | 3.920 |
| C-C | [CH2]OC(=O)NCC(C)C + C[C](C)C | 3.789 |
| C-C | C[C](C)COC(=O)NCC(C)C + [CH3] | 3.803 |
| C-H | [CH2]C(C)CNC(=O)OCC(C)(C)C + [H] | 4.411 |
| C-H | C[C](C)CNC(=O)OCC(C)(C)C + [H] | 4.236 |
| C-H | CC(C)[CH]NC(=O)OCC(C)(C)C + [H] | 4.102 |
| N-H | CC(C)C[N]C(=O)OCC(C)(C)C + [H] | 4.647 |
| C-H | CC(C)CNC(=O)O[CH]C(C)(C)C + [H] | 4.275 |
| C-H | [CH2]C(C)(C)COC(=O)NCC(C)C + [H] | 4.445 |

CN(CC=O)C(=O)CC=O:

| bond | radicals formed | bond dissociation enthalpy (eV) |
| --- | --- | --- |
| C-N | [CH3] + O=CC[N]C(=O)CC=O | 3.903 |
| C-N | C[N]C(=O)CC=O + [CH2]C=O | 3.613 |
| C-C | [CH2]N(C)C(=O)CC=O + [CH]=O | 3.275 |
| C-N | C[N]CC=O + O=[C]CC=O | 4.017 |
| C-C | CN([C]=O)CC=O + [CH2]C=O | 3.418 |
| C-C | [CH2]C(=O)N(C)CC=O + [CH]=O | 3.442 |
| C-H | [CH2]N(CC=O)C(=O)CC=O + [H] | 4.104 |
| C-H | CN([CH]C=O)C(=O)CC=O + [H] | 3.703 |
| C-H | CN(C[C]=O)C(=O)CC=O + [H] | 3.890 |
| C-H | CN(CC=O)C(=O)[CH]C=O + [H] | 3.967 |
| C-H | CN(CC=O)C(=O)C[C]=O + [H] | 3.941 |

N#Cc1ccc(COC=CB(O)O)cc1:

| bond | radicals formed | bond dissociation enthalpy (eV) |
| --- | --- | --- |
| C-C | [C]#N + OB(O)C=COCc1cc[c]cc1 | 5.790 |
| C-C | N#Cc1cc[c]cc1 + [CH2]OC=CB(O)O | 4.359 |
| C-O | [CH2]c1ccc(C#N)cc1 + [O]C=CB(O)O | 2.136 |
| C-O | N#Cc1ccc(C[O])cc1 + [CH]=CB(O)O | 4.407 |
| C-B | [CH]=COCc1ccc(C#N)cc1 + O[B]O | 5.222 |
| B-O | N#Cc1ccc(COC=C[B]O)cc1 + [OH] | 6.458 |
| C-H | N#Cc1[c]cc(COC=CB(O)O)cc1 + [H] | 4.974 |
| C-H | N#Cc1c[c]c(COC=CB(O)O)cc1 + [H] | 4.919 |
| C-H | N#Cc1ccc([CH]OC=CB(O)O)cc1 + [H] | 3.663 |
| C-H | N#Cc1ccc(CO[C]=CB(O)O)cc1 + [H] | 4.678 |
| C-H | N#Cc1ccc(COC=[C]B(O)O)cc1 + [H] | 4.654 |
| O-H | N#Cc1ccc(COC=CB([O])O)cc1 + [H] | 5.010 |

CC(C)c1ccc(Br)o1:

| bond | radicals formed | bond dissociation enthalpy (eV) |
| --- | --- | --- |
| C-C | [CH3] + C[CH]c1ccc(Br)o1 | 3.191 |
| C-C | C[CH]C + Brc1cc[c]o1 | 4.831 |
| C-Br | CC(C)c1cc[c]o1 + [Br] | 3.723 |
| C-H | [CH2]C(C)c1ccc(Br)o1 + [H] | 4.454 |
| C-H | C[C](C)c1ccc(Br)o1 + [H] | 3.572 |
| C-H | CC(C)c1[c]cc(Br)o1 + [H] | 5.193 |
| C-H | CC(C)c1c[c]c(Br)o1 + [H] | 5.229 |